## Computed electron affinities of radicals (isolated molecules, 298.15 K, ±2 kJ/mol)

| radical | anion | electron affinity (kJ/mol) |
| --- | --- | --- |
| NCc1ccncc1[S] | NCc1ccncc1[S-] | 273 |